## Computed bond strengths (isolated molecules, 298.15 K, from a machine-learned potential, ±0.02 eV)

### CC(=C=O)S(C)=O

bond	radicals formed	bond dissociation enthalpy (eV)
C-C	[CH3] + CS(=O)[C]=C=O	3.722
C-S	C[C]=C=O + C[S]=O	2.349
C-S	CC(=C=O)[S]=O + [CH3]	2.282
C-H	[CH2]C(=C=O)S(C)=O + [H]	4.026
C-H	[CH2]S(=O)C(C)=C=O + [H]	4.403

### NCC#Cc1nnsn1

bond	radicals formed	bond dissociation enthalpy (eV)
C-N	[NH2] + [CH2]C#Cc1nnsn1	3.122
C-C	[CH2]N + [C]#Cc1nnsn1	5.180
C-C	[C]#CCN + [c]1nnsn1	6.110
N-H	[NH]CC#Cc1nnsn1 + [H]	4.420
C-H	N[CH]C#Cc1nnsn1 + [H]	3.390